Computed bond strengths (gas phase, 298.15 K, some bonds left out, machine-learned potential, ±0.5 kcal/mol)

**CON1CCOC([N+](=O)[O-])C1**

| bond | radicals formed | bond dissociation enthalpy (kcal/mol) |
| --- | --- | --- |
| N-O | C[O] + O=[N+]([O-])C1C[N]CCO1 | 55.4 |
| C-O | [CH3] + [O]N1CCOC([N+](=O)[O-])C1 | 56.8 |
| C-N | CON1C[CH]OCC1 + O=[N+][O-] | 59.1 |
| C-H | CON1[CH]C([N+](=O)[O-])OCC1 + [H] | 93.6 |
| C-H | CON1[CH]COC([N+](=O)[O-])C1 + [H] | 96.0 |
| C-H | [CH2]ON1CCOC([N+](=O)[O-])C1 + [H] | 96.6 |
| C-H | CON1C[CH]OC([N+](=O)[O-])C1 + [H] | 99.2 |

**CON1CCOCC1**

| bond | radicals formed | bond dissociation enthalpy (kcal/mol) |
| --- | --- | --- |
| C-O | [CH3] + [O]N1CCOCC1 | 54.9 |
| N-O | C[O] + C1COCC[N]1 | 55.1 |
| C-H | CON1[CH]COCC1 + [H] | 96.3 |
| C-H | [CH2]ON1CCOCC1 + [H] | 96.6 |
| C-H | CON1C[CH]OCC1 + [H] | 97.1 |

**CS(=O)(=O)C1CN(C#N)CCO1**

| bond | radicals formed | bond dissociation enthalpy (kcal/mol) |
| --- | --- | --- |
| C-S | C[S](=O)=O + N#CN1C[CH]OCC1 | 66.2 |
| C-S | [CH3] + N#CN1CCOC([S](=O)=O)C1 | 73.3 |
| C-H | CS(=O)(=O)[C]1CN(C#N)CCO1 + [H] | 95.7 |
| C-H | CS(=O)(=O)C1CN(C#N)[CH]CO1 + [H] | 96.5 |
| C-H | CS(=O)(=O)C1[CH]N(C#N)CCO1 + [H] | 96.6 |
| C-H | CS(=O)(=O)C1CN(C#N)C[CH]O1 + [H] | 98.2 |
| C-H | [CH2]S(=O)(=O)C1CN(C#N)CCO1 + [H] | 105.0 |
| C-N | CS(=O)(=O)C1C[N]CCO1 + [C]#N | 108.5 |